Enthalpies of isomers (calculated, gas phase, 298.15 K):

C7H10FN (±0.4 kcal/mol)

isomer: enthalpy above the lowest of these (kcal/mol)
N#C[C@@H]1CC[C@@H](F)CC1: 0.0
N#C[C@H]1CCC[C@H](F)C1: 0.7
N#C[C@H]1CCCC[C@@H]1F: 1.7
N#CC[C@H]1CC[C@H](F)C1: 5.3
N#C[C@H]1CC[C@H](CF)C1: 8.7
NC[C@@H]1C=C[C@@H](F)C=C1: 27.1
N[C@@H]1C=C[C@@H](CF)C=C1: 28.3
N/C=C/C=C/C=C/CF: 36.8
C=C(C)/N=C/C=C/CF: 40.3
C=CC/C=C/C=N/CF: 41.9
FC/N=C/C=C/C1CC1: 46.0
FC/C=C/C=N/C1CC1: 50.9

C13H19F2N3OS (±0.3 kcal/mol)

O/N=C/[C@]1(/C=N\C2(C(F)F)CC2)CC[C@@]2(S)NCC[C@@H]12: 0.0
O/N=C/[C@]1(/C=N\C2(C(F)F)CC2)CC[C@]2(S)NCC[C@H]12: 2.3
O/N=C\[C@]1(/C=N/C2(C(F)F)CC2)CC[C@]2(S)NCC[C@H]21: 3.7
O/N=C/[C@]1(/C=N\C2(C(F)F)CC2)CC[C@@]2(S)NCC[C@H]12: 12.1

C7H10ClN (±0.4 kcal/mol)

N#C[C@H]1CCCC[C@@H]1Cl: 0.0
C=CC[C@H](Cl)CCC#N: 19.1
C=CCC[C@H](Cl)CC#N: 20.2
N#C[C@H](Cl)CCC1CC1: 31.7
NC/C=C/C=C/C=C\Cl: 39.0
C=CC/C=C/C=N/CCl: 43.6
C=CC/N=C/C=C/CCl: 43.6
C#C/C=C/N(C)CCCl: 62.1
C#CC/C=C/N(C)CCl: 62.1
CC#CCN(C)/C=C/Cl: 64.9
C#CCN(C)/C=C/CCl: 66.4
C#CCCN(C)/C=C/Cl: 67.6

C15H26O2 (±0.3 kcal/mol)

C[C@H]1CC[C@H]2[C@H](C1)C[C@@H](C(C)(C)C)[C@@H]2C(=O)O: 0.0
C[C@H]1CC[C@H]2[C@H](C1)C[C@H](C(C)(C)C)[C@H]2C(=O)O: 0.6
C[C@H]1CC[C@H]2[C@@H](C1)C[C@H](C(C)(C)C)[C@@H]2C(=O)O: 5.8
C[C@H]1CC[C@H]2[C@@H](C1)C[C@@H](C(C)(C)C)[C@H]2C(=O)O: 8.2

C9H19N (±0.2 kcal/mol)

C[C@H]1CCC[C@H](N)C[C@@H]1C: 0.0
C[C@H]1CCC[C@@H](N)C[C@@H]1C: 0.2
C[C@H]1CCC[C@@H](N)C[C@H]1C: 0.6
C[C@H]1CCC[C@H](N)C[C@H]1C: 1.4

C9H12O2 (±0.2 kcal/mol)

CO[C@@H]1C=C[C@@H](C(C)=O)C=C1: 0.0
CO[C@@H]1C=C[C@H](C(C)=O)C=C1: 0.2